# Electron affinities of radicals (calculated, isolated molecules, 298.15 K, from a machine-learned potential, ±0.02 eV)

{"radical": "O=C[CH]CCC1CCC1", "anion": "O=C[CH-]CCC1CCC1", "electron_affinity_ev": 1.853}
{"radical": "O=C[CH]C([SiH3])CCc1ccccc1", "anion": "O=C[CH-]C([SiH3])CCc1ccccc1", "electron_affinity_ev": 2.151}
{"radical": "O=C[CH]C([SiH3])Cc1ccncc1", "anion": "O=C[CH-]C([SiH3])Cc1ccncc1", "electron_affinity_ev": 2.307}